Calculated torsional energies (isolated molecules, the rest relaxed at each angle, atoms numbered as in the SMILES, hydrogens last, from a machine-learned potential, ±0.1 kcal/mol)

N[C@@H]1C=CCC1

H7-N1-C2-C3 angle (degrees): energy (kcal/mol)
-120: 2.2
-60: 1.1
0: 2.0
60: 0.1
120: 3.1
180: 0.0

Cc1cc([Si](C)(C)C)[nH]n1

C3-C4-Si5-C6 angle (degrees): energy (kcal/mol)
-120: 0.2
-60: 0.0
0: 0.2
60: 0.0
120: 0.2
180: 0.0

Sc1ncccc1Cl

H9-S1-C2-N3 angle (degrees): energy (kcal/mol)
-120: 4.6
-60: 4.7
0: 0.0
60: 4.7
120: 4.6
180: 0.9

CO/C=C/c1ccco1

C1-O2-C3-C4 angle (degrees): energy (kcal/mol)
-120: 3.6
-60: 5.3
0: 0.0
60: 5.3
120: 3.6
180: 1.8

CC(C)[C@@H]1CSCS1

C1-C2-C4-C5 angle (degrees): energy (kcal/mol)
-120: 4.4
-60: 1.3
0: 6.7
60: 1.1
120: 4.2
180: 0.0